Reaction enthalpies from bond strengths (computed, isolated molecules, 298.15 K, bond dissociation enthalpies in kJ/mol, ±2 kJ/mol):

O=C1CCC(Cc2ccccc2)N1 + hydrogen fluoride, F → O=C1CCC(CF)N1 + benzene, c1ccccc1
Broken: C-C in O=C1CCC(Cc2ccccc2)N1 436, F-H in hydrogen fluoride, F 570
Formed: C-F in O=C1CCC(CF)N1 472, C-H in benzene, c1ccccc1 471
ΔH = 1006 - 943 = 63 kJ/mol